Bond strengths of C1OCC2CCC2S1, computed (gas phase, 298.15 K, machine-learned potential, ±0.5 kcal/mol)

bond: radicals formed | bond dissociation enthalpy (kcal/mol)
C-H: [CH]1OCC2CCC2S1 + [H] (hydrogen atom) | 91.5
C-H: [CH]1OCSC2CCC12 + [H] (hydrogen atom) | 94.8
C-H: C1OCC2CC[C]2S1 + [H] (hydrogen atom) | 95.3
C-H: C1OC[C]2CCC2S1 + [H] (hydrogen atom) | 98.2
C-H: [CH]1CC2COCSC12 + [H] (hydrogen atom) | 100.9
C-H: [CH]1CC2SCOCC12 + [H] (hydrogen atom) | 102.1